Acidities (computed, gas phase, 298.15 K, from a machine-learned potential, ±2 kJ/mol)

CN(C)c1ccnc(O)c1:

ion formed: atom, deprotonation enthalpy (kJ/mol)
CN(C)c1ccnc([O-])c1: O, 1469.4

COC(=O)c1ccnc(O)c1:

COC(=O)c1ccnc([O-])c1: O, 1433.1